Computed conformers (isolated molecules, atoms numbered as in the SMILES, hydrogens last, machine-learned potential, ±0.1 kcal/mol)

C=CC[C@H](O)[Si](C)(C)C

conformer: shape, energy above the lowest (kcal/mol)
- 1: C1-C2-C3-C4 103°; C2-C3-C4-O5 -62°; C3-C4-O5-H16 47°; C3-C4-Si6-C7 58°, 0.00
- 2: C1-C2-C3-C4 -16°; C2-C3-C4-O5 -63°; C3-C4-O5-H16 48°; C3-C4-Si6-C7 177°, 1.40
- 3: C1-C2-C3-C4 -100°; C2-C3-C4-O5 65°; C3-C4-O5-H16 -54°; C3-C4-Si6-C7 80°, 1.89
- 4: C1-C2-C3-C4 -111°; C2-C3-C4-O5 -60°; C3-C4-O5-H16 69°; C3-C4-Si6-C7 -58°, 1.95
- 5: C1-C2-C3-C4 -126°; C2-C3-C4-O5 -173°; C3-C4-O5-H16 -178°; C3-C4-Si6-C7 43°, 2.55

C=CC[C@H](O)c1ccc([N+](=O)[O-])cc1

- 1: C1-C2-C3-C4 107°; C2-C3-C4-O5 -60°; C3-C4-O5-H21 43°; C3-C4-C6-C7 -78°; C8-C9-N10-O11 0°, 0.00
- 2: C1-C2-C3-C4 -105°; C2-C3-C4-O5 60°; C3-C4-O5-H21 -37°; C3-C4-C6-C7 -68°; C8-C9-N10-O11 -1°, 0.69
- 3: C1-C2-C3-C4 -120°; C2-C3-C4-O5 -62°; C3-C4-O5-H21 177°; C3-C4-C6-C7 -95°; C8-C9-N10-O11 -1°, 1.12
- 4: C1-C2-C3-C4 117°; C2-C3-C4-O5 59°; C3-C4-O5-H21 177°; C3-C4-C6-C7 -88°; C8-C9-N10-O11 179°, 1.36